Computed bond lengths and angles (gas phase, atoms numbered as in the SMILES, hydrogens last):

OCc1cccc2ccc(O)cc12:

bond: length (Å)
O1-C2: 1.424
C2-C3: 1.502
C3:C4: 1.375
C4:C5: 1.411
C5:C6: 1.369
C6:C7: 1.416
C7:C8: 1.418
C8:C9: 1.367
C9:C10: 1.412
C10-O11: 1.363
C10:C12: 1.371
C12:C13: 1.417
C13:C3: 1.427
C13:C7: 1.419
O1-H14: 0.960
C2-H15: 1.093
C2-H16: 1.090
C4-H17: 1.083
C5-H18: 1.081
C6-H19: 1.082
C8-H20: 1.082
C9-H21: 1.080
O11-H22: 0.960
C12-H23: 1.082

angle: value (degrees)
O1-C2-C3: 113.4
C2-C3-C4: 119.7
C2-C3-C13: 120.8
C4-C3-C13: 119.5
C3-C4-C5: 121.6
C4-C5-C6: 119.7
C5-C6-C7: 120.6
C6-C7-C8: 121.3
C6-C7-C13: 119.7
C8-C7-C13: 118.9
C7-C8-C9: 121.2
C8-C9-C10: 119.5
C9-C10-O11: 115.8
C9-C10-C12: 121.1

Oc1ccc2cccc(-c3ccccc3)c2c1:

bond: length (Å)
O1-C2: 1.364
C2:C3: 1.411
C3:C4: 1.366
C4:C5: 1.418
C5:C6: 1.414
C6:C7: 1.370
C7:C8: 1.409
C8:C9: 1.378
C9-C10: 1.483
C10:C11: 1.398
C11:C12: 1.390
C12:C13: 1.391
C13:C14: 1.390
C14:C15: 1.391
C9:C16: 1.428
C16:C17: 1.419
C17:C2: 1.371
C16:C5: 1.421
C15:C10: 1.396
O1-H18: 0.960
C3-H19: 1.080
C4-H20: 1.082
C6-H21: 1.082
C7-H22: 1.081
C8-H23: 1.082
C11-H24: 1.082
C12-H25: 1.081
C13-H26: 1.081
C14-H27: 1.081
C15-H28: 1.082
C17-H29: 1.082

angle: value (degrees)
O1-C2-C3: 115.9
O1-C2-C17: 123.1
C3-C2-C17: 121.1
C2-C3-C4: 119.4
C3-C4-C5: 121.4
C4-C5-C6: 121.2
C4-C5-C16: 119.0
C6-C5-C16: 119.9
C5-C6-C7: 120.5
C6-C7-C8: 119.9
C7-C8-C9: 121.6
C8-C9-C10: 119.2
C8-C9-C16: 119.3
C10-C9-C16: 121.5

Oc1ccc2cccc(F)c2c1:

bond: length (Å)
O1-C2: 1.362
C2:C3: 1.413
C3:C4: 1.367
C4:C5: 1.418
C5:C6: 1.415
C6:C7: 1.371
C7:C8: 1.412
C8:C9: 1.364
C9-F10: 1.346
C9:C11: 1.411
C11:C12: 1.415
C12:C2: 1.370
C11:C5: 1.417
O1-H13: 0.960
C3-H14: 1.080
C4-H15: 1.082
C6-H16: 1.081
C7-H17: 1.080
C8-H18: 1.080
C12-H19: 1.082

angle: value (degrees)
O1-C2-C3: 115.8
O1-C2-C12: 123.3
C3-C2-C12: 120.9
C2-C3-C4: 120.0
C3-C4-C5: 121.2
C4-C5-C6: 122.2
C4-C5-C11: 118.0
C6-C5-C11: 119.8
C5-C6-C7: 120.6
C6-C7-C8: 120.4
C7-C8-C9: 118.9
C8-C9-F10: 119.4
C8-C9-C11: 123.2
F10-C9-C11: 117.4

Sc1ccc2cccc(C3CC3)c2c1:

bond: length (Å)
S1-C2: 1.763
C2:C3: 1.416
C3:C4: 1.368
C4:C5: 1.416
C5:C6: 1.416
C6:C7: 1.369
C7:C8: 1.412
C8:C9: 1.375
C9-C10: 1.489
C10-C11: 1.500
C11-C12: 1.503
C9:C13: 1.429
C13:C14: 1.417
C14:C2: 1.374
C13:C5: 1.419
C12-C10: 1.508
S1-H15: 1.336
C3-H16: 1.082
C4-H17: 1.082
C6-H18: 1.082
C7-H19: 1.081
C8-H20: 1.081
C10-H21: 1.083
C11-H22: 1.079
C11-H23: 1.079
C12-H24: 1.080
C12-H25: 1.080
C14-H26: 1.081

angle: value (degrees)
S1-C2-C3: 116.4
S1-C2-C14: 123.4
C3-C2-C14: 120.2
C2-C3-C4: 119.9
C3-C4-C5: 121.2
C4-C5-C6: 121.4
C4-C5-C13: 118.9
C6-C5-C13: 119.7
C5-C6-C7: 120.2
C6-C7-C8: 120.2
C7-C8-C9: 121.6
C8-C9-C10: 121.5
C8-C9-C13: 119.0
C10-C9-C13: 119.5

Sc1cccc2ccc(-c3ccccc3)cc12:

bond: length (Å)
S1-C2: 1.772
C2:C3: 1.375
C3:C4: 1.411
C4:C5: 1.369
C5:C6: 1.416
C6:C7: 1.416
C7:C8: 1.369
C8:C9: 1.417
C9-C10: 1.478
C10:C11: 1.398
C11:C12: 1.389
C12:C13: 1.391
C13:C14: 1.391
C14:C15: 1.389
C9:C16: 1.378
C16:C17: 1.414
C17:C2: 1.429
C17:C6: 1.421
C15:C10: 1.398
S1-H18: 1.339
C3-H19: 1.081
C4-H20: 1.081
C5-H21: 1.082
C7-H22: 1.082
C8-H23: 1.081
C11-H24: 1.082
C12-H25: 1.081
C13-H26: 1.081
C14-H27: 1.081
C15-H28: 1.082
C16-H29: 1.081

angle: value (degrees)
S1-C2-C3: 117.4
S1-C2-C17: 122.3
C3-C2-C17: 120.2
C2-C3-C4: 120.9
C3-C4-C5: 120.1
C4-C5-C6: 120.4
C5-C6-C7: 121.2
C5-C6-C17: 120.0
C7-C6-C17: 118.8
C6-C7-C8: 121.1
C7-C8-C9: 120.7
C8-C9-C10: 120.2
C8-C9-C16: 119.0
C10-C9-C16: 120.8